A distorted molecule: calculated positions (Å), displacements from the relaxed shape (Å), forces (eV/Å, ±0.009) and work on the way back, half of force times distance (eV); atoms in the order of the SMILES, hydrogens last

CP(C)/C=C/C=C/C=C\c1ccc(C#N)cc1

Positions:
C1 -3.06 -2.32 4.49
P2 -3.00 -0.57 3.92
C3 -3.86 -0.73 2.31
C4 -1.27 -0.51 3.40
C5 -0.81 -0.16 2.18
C6 0.60 -0.04 1.87
C7 1.07 0.30 0.66
C8 2.49 0.43 0.38
C9 3.07 0.70 -0.80
C10 2.42 0.83 -2.11
C11 2.91 1.78 -3.02
C12 2.33 1.93 -4.27
C13 1.25 1.13 -4.64
C14 0.65 1.28 -5.93
N15 0.17 1.41 -6.98
C16 0.77 0.16 -3.75
C17 1.35 0.01 -2.50
H18 -2.74 -3.01 3.71
H19 -4.07 -2.56 4.80
H20 -2.41 -2.44 5.35
H21 -3.85 0.22 1.78
H22 -3.41 -1.50 1.68
H23 -4.90 -0.99 2.51
H24 -0.55 -0.69 4.18
H25 -1.50 0.05 1.37
H26 1.30 -0.25 2.67
H27 0.37 0.52 -0.14
H28 3.33 0.32 1.51
H29 4.14 0.87 -0.80
H30 3.74 2.40 -2.73
H31 2.71 2.67 -4.96
H32 -0.05 -0.48 -4.06
H33 1.00 -0.76 -1.84

Displacements:
C1 0.00 0.00 0.00
P2 0.00 0.00 0.00
C3 0.00 0.00 0.00
C4 0.00 0.00 0.00
C5 0.00 0.00 0.00
C6 0.00 0.00 0.00
C7 0.00 0.00 0.00
C8 0.00 0.00 0.00
C9 0.00 0.00 0.00
C10 0.00 0.00 0.00
C11 0.00 0.00 0.00
C12 0.00 0.00 0.00
C13 0.00 0.00 0.00
C14 0.00 0.00 0.00
N15 0.00 0.00 0.00
C16 0.00 0.00 0.00
C17 0.00 0.00 0.00
H18 0.00 0.00 0.00
H19 0.00 0.00 0.00
H20 0.00 0.00 0.00
H21 0.00 0.00 0.00
H22 0.00 0.00 0.00
H23 0.00 0.00 0.00
H24 0.00 0.00 0.00
H25 0.00 0.00 0.00
H26 0.00 0.00 0.00
H27 0.00 0.00 0.00
H28 0.19 -0.03 0.26
H29 0.00 0.00 0.00
H30 0.00 0.00 0.00
H31 0.00 0.00 0.00
H32 0.00 0.00 0.00
H33 0.00 0.00 0.00

Forces:
C1 0.00 0.02 0.02
P2 0.01 -0.02 -0.01
C3 -0.01 0.00 0.00
C4 0.01 0.00 0.02
C5 -0.01 0.00 -0.01
C6 -0.07 -0.03 0.00
C7 0.25 -0.05 0.38
C8 2.34 -0.29 3.05
C9 0.30 -0.01 0.31
C10 -0.09 -0.04 0.02
C11 0.02 0.02 -0.01
C12 0.01 -0.01 0.02
C13 -0.02 -0.03 0.00
C14 0.02 0.01 0.02
N15 -0.02 0.00 -0.02
C16 0.01 0.01 0.02
C17 -0.01 0.01 -0.04
H18 0.01 -0.01 -0.02
H19 0.00 0.00 0.00
H20 0.00 0.00 0.00
H21 0.00 0.00 0.00
H22 0.00 0.00 0.00
H23 0.00 0.00 0.00
H24 -0.01 0.00 0.00
H25 -0.02 0.00 -0.01
H26 0.02 0.02 -0.01
H27 0.06 0.02 -0.03
H28 -2.81 0.36 -3.68
H29 -0.02 0.01 -0.02
H30 0.00 0.00 0.00
H31 0.00 0.01 0.00
H32 0.00 -0.01 0.00
H33 0.00 -0.01 0.01

Work:
C1 0.00
P2 0.00
C3 0.00
C4 0.00
C5 0.00
C6 0.00
C7 0.00
C8 0.00
C9 0.00
C10 0.00
C11 0.00
C12 0.00
C13 0.00
C14 0.00
N15 0.00
C16 0.00
C17 0.00
H18 0.00
H19 0.00
H20 0.00
H21 0.00
H22 0.00
H23 0.00
H24 0.00
H25 0.00
H26 0.00
H27 0.00
H28 0.75
H29 0.00
H30 0.00
H31 0.00
H32 0.00
H33 0.00

Sum of the work: 0.75 eV. Energy above the relaxed shape: 1.02 eV